**Computed tautomeric equilibria (gas phase, 298.15 K, from a machine-learned potential, ±0.03 eV)**

| tautomer A | tautomer B | ΔH (A to B) (eV) | ΔG (A to B) (eV) | B at equilibrium (%) |
| --- | --- | --- | --- | --- |
| C=C(O)NCNC(=O)c1cccc(S(C)(=O)=O)c1 | CC(=O)NCNC(=O)c1cccc(S(C)(=O)=O)c1 | -1.153 | -1.192 | >99 |
| C=C(O)NCN=C(O)c1cccc(S(C)(=O)=O)c1 | CC(=O)NCNC(=O)c1cccc(S(C)(=O)=O)c1 | -1.671 | -1.714 | >99 |
| CC(=O)NCN=C(O)c1cccc(S(C)(=O)=O)c1 | CC(=O)NCNC(=O)c1cccc(S(C)(=O)=O)c1 | -0.416 | -0.455 | >99 |
| CC(O)=NCNC(=O)c1cccc(S(C)(=O)=O)c1 | CC(=O)NCNC(=O)c1cccc(S(C)(=O)=O)c1 | -0.636 | -0.656 | >99 |